Relaxed molecules: calculated positions (Å); atoms in the order of the SMILES, hydrogens last

## O=C([SiH3])/C=C/[C@@H](O)C(=O)O

18
O=C([SiH3])/C=C/[C@@H](O)C(=O)O
O 0.465 0.673 3.331
C 0.188 0.050 2.316
Si 0.269 -1.869 2.407
C -0.158 0.777 1.076
C -0.409 0.139 -0.070
C -0.746 0.844 -1.355
O -0.858 2.225 -1.201
C 0.310 0.531 -2.401
O 0.982 1.376 -2.928
O 0.401 -0.777 -2.665
H 0.340 -2.221 3.831
H 1.477 -2.331 1.694
H -0.910 -2.496 1.774
H -0.188 1.857 1.135
H -0.387 -0.944 -0.126
H -1.690 0.431 -1.731
H -0.182 2.625 -1.762
H 1.094 -0.888 -3.328

Bonds of each atom but hydrogen, with their lengths:
O1: C2 1.223
C2: O1 1.223, Si3 1.923, C4 1.478
Si3: C2 1.923, H11 1.469, H12 1.477, H13 1.478
C4: C2 1.478, C5 1.335, H14 1.082
C5: C4 1.335, C6 1.504, H15 1.085
C6: C5 1.504, O7 1.394, C8 1.519, H16 1.097
O7: C6 1.394, H17 0.965
C8: C6 1.519, O9 1.201, O10 1.337
O9: C8 1.201
O10: C8 1.337, H18 0.965

Angles: O1–C2–Si3 117°, O1–C2–C4 120°, Si3–C2–C4 123°, C2–C4–C5 122°, C4–C5–C6 123°, C5–C6–O7 113°, C5–C6–C8 110°, O7–C6–C8 110°, C6–C8–O9 123°, C6–C8–O10 113°, O9–C8–O10 124°

C6 [C@@H]: H16, O7, C8 clockwise seen from C5
C4=C5 E: C2 and C6 on opposite sides

## C[S@@](=O)[C@H](CN)CS(C)(=O)=O

24
C[S@@](=O)[C@H](CN)CS(C)(=O)=O
C -1.754 -1.228 -1.925
S -0.068 -0.707 -2.242
O -0.152 0.607 -2.926
C 0.464 -0.347 -0.526
C 0.620 -1.632 0.300
N -0.590 -1.958 1.047
C -0.428 0.732 0.058
S 0.236 1.547 1.486
C 1.626 2.453 0.883
O 0.721 0.533 2.387
O -0.741 2.489 1.943
H -2.329 -0.366 -1.592
H -1.764 -2.013 -1.172
H -2.144 -1.584 -2.875
H 1.458 0.061 -0.727
H 0.838 -2.453 -0.388
H 1.493 -1.514 0.945
H -0.597 -1.421 1.907
H -0.569 -2.931 1.320
H -0.640 1.500 -0.689
H -1.367 0.316 0.422
H 1.288 3.166 0.137
H 2.369 1.773 0.478
H 2.028 2.972 1.751

Bonds of each atom but hydrogen, with their lengths:
C1: S2 1.793, H12 1.088, H13 1.088, H14 1.087
S2: C1 1.793, O3 1.484, C4 1.832
O3: S2 1.484
C4: S2 1.832, C5 1.536, C7 1.517, H15 1.093
C5: C4 1.536, N6 1.459, H16 1.093, H17 1.092
N6: C5 1.459, H18 1.014, H19 1.011
C7: C4 1.517, S8 1.773, H20 1.092, H21 1.090
S8: C7 1.773, C9 1.765, O10 1.441, O11 1.432
C9: S8 1.765, H22 1.086, H23 1.086, H24 1.088
O10: S8 1.441
O11: S8 1.432

Angles: C1–S2–O3 107°, C1–S2–C4 99°, O3–S2–C4 106°, S2–C4–C5 112°, S2–C4–C7 109°, C5–C4–C7 117°, C4–C5–N6 112°, C4–C7–S8 115°, C7–S8–C9 105°, C7–S8–O10 108°, C7–S8–O11 108°, C9–S8–O10 108°, C9–S8–O11 108°, O10–S8–O11 120°

C4 [C@H]: H15, C5, C7 anticlockwise seen from S2

## C=C[C@@H](CO)S/C=C/CCO

25
C=C[C@@H](CO)S/C=C/CCO
C -1.727 -1.249 -0.262
C -0.909 -1.064 -1.299
C 0.573 -1.227 -1.235
C 1.087 -2.233 -2.264
O 2.457 -2.520 -2.104
S 1.387 0.357 -1.627
C 1.043 1.348 -0.225
C 0.700 0.951 1.003
C 0.292 1.902 2.084
C -1.199 1.759 2.378
O -1.999 2.065 1.253
H -1.348 -1.545 0.707
H -2.795 -1.120 -0.360
H -1.310 -0.763 -2.261
H 0.894 -1.563 -0.249
H 0.866 -1.870 -3.274
H 0.557 -3.173 -2.121
H 2.941 -1.688 -2.131
H 1.115 2.405 -0.453
H 0.630 -0.105 1.238
H 0.499 2.928 1.781
H 0.849 1.698 3.001
H -1.498 2.453 3.161
H -1.404 0.743 2.736
H -1.698 1.511 0.526

Bonds of each atom but hydrogen, with their lengths:
C1: C2 1.334, H12 1.082, H13 1.080
C2: C1 1.334, C3 1.492, H14 1.085
C3: C2 1.492, C4 1.528, S6 1.824, H15 1.090
C4: C3 1.528, O5 1.409, H16 1.096, H17 1.089
O5: C4 1.409, H18 0.963
S6: C3 1.824, C7 1.751
C7: S6 1.751, C8 1.335, H19 1.084
C8: C7 1.335, C9 1.496, H20 1.084
C9: C8 1.496, C10 1.526, H21 1.090, H22 1.092
C10: C9 1.526, O11 1.414, H23 1.088, H24 1.097
O11: C10 1.414, H25 0.962

Angles: C1–C2–C3 124°, C2–C3–C4 112°, C2–C3–S6 110°, C4–C3–S6 106°, C3–C4–O5 113°, C3–S6–C7 103°, S6–C7–C8 128°, C7–C8–C9 123°, C8–C9–C10 110°, C9–C10–O11 112°

C3 [C@@H]: H15, C4, S6 clockwise seen from C2
C7=C8 E: S6 and C9 on opposite sides

## CC(C)C[C@@H](N)S(C)(=O)=O

25
CC(C)C[C@@H](N)S(C)(=O)=O
C 0.171 2.798 0.710
C 0.538 1.622 -0.184
C -0.056 1.799 -1.575
C 0.068 0.323 0.472
C 0.464 -0.930 -0.288
N 1.894 -1.036 -0.428
S -0.137 -2.424 0.549
C -1.903 -2.338 0.496
O 0.265 -3.538 -0.268
O 0.278 -2.367 1.924
H 0.605 2.692 1.705
H 0.525 3.736 0.285
H -0.913 2.873 0.824
H 1.624 1.576 -0.277
H 0.248 2.755 -2.002
H 0.268 1.017 -2.260
H -1.148 1.788 -1.530
H 0.477 0.248 1.483
H -1.022 0.359 0.575
H 0.004 -0.968 -1.277
H 2.141 -1.900 -0.896
H 2.332 -1.050 0.487
H -2.250 -3.288 0.896
H -2.225 -2.230 -0.536
H -2.251 -1.517 1.115

Bonds of each atom but hydrogen, with their lengths:
C1: C2 1.522, H11 1.091, H12 1.089, H13 1.093
C2: C1 1.522, C3 1.523, C4 1.529, H14 1.091
C3: C2 1.523, H15 1.090, H16 1.089, H17 1.093
C4: C2 1.529, C5 1.518, H18 1.093, H19 1.095
C5: C4 1.518, N6 1.441, S7 1.815, H20 1.091
N6: C5 1.441, H21 1.013, H22 1.015
S7: C5 1.815, C8 1.769, O9 1.439, O10 1.437
C8: S7 1.769, H23 1.088, H24 1.086, H25 1.085
O9: S7 1.439
O10: S7 1.437

Angles: C1–C2–C3 111°, C1–C2–C4 109°, C3–C2–C4 112°, C2–C4–C5 114°, C4–C5–N6 112°, C4–C5–S7 111°, N6–C5–S7 108°, C5–S7–C8 106°, C5–S7–O9 106°, C5–S7–O10 108°, C8–S7–O9 107°, C8–S7–O10 108°, O9–S7–O10 120°

C5 [C@@H]: H20, N6, S7 clockwise seen from C4